Reaction thermochemistry (calculated, isolated molecules, 298.15 K, from a machine-learned potential, ±3 kJ/mol):

{"reaction": "CC(=O)NCNC(=O)CC(C)(C)C + methane, C ⇌ CC(=O)NCNC=O + CCC(C)(C)C", "type": "exchange of groups with methane", "heat_of_reaction_kj_per_mol": 43}
{"reaction": "CC(=O)NCNC(=O)CC(C)(C)C + methane, C ⇌ ethane, CC + CC(=O)NCNC(=O)CC(C)C", "type": "exchange of groups with methane", "heat_of_reaction_kj_per_mol": 19}
{"reaction": "CC(=O)C1=CCCC1Br + bromine, BrBr ⇌ CC(=O)C1(Br)C(Br)CCC1Br", "type": "addition of bromine to the C=C bond", "heat_of_reaction_kj_per_mol": -84}
{"reaction": "CC(=O)C1=CCCC1Br + hydrogen cyanide, C#N ⇌ CC(O)(C#N)C1=CCCC1Br", "type": "addition of hydrogen cyanide to the carbonyl group", "heat_of_reaction_kj_per_mol": -35}
{"reaction": "C=Cc1cccc(P(C)(C)=O)c1 + hydrogen bromide, Br ⇌ CC(Br)c1cccc(P(C)(C)=O)c1", "type": "addition of hydrogen bromide to the C=C bond", "heat_of_reaction_kj_per_mol": -68}
{"reaction": "C=Cc1cccc(P(C)(C)=O)c1 + hydrogen bromide, Br ⇌ CP(C)(=O)c1cccc(CCBr)c1", "type": "addition of hydrogen bromide to the C=C bond", "heat_of_reaction_kj_per_mol": -63}